# Bond lengths and angles of C#C[C@H]1c2c(nsc2C)S[C@H](Cl)[C@H](S)[C@@]1(F)C#C (computed, isolated molecules, atoms numbered as in the SMILES, hydrogens last)

{"bond": "C1#C2", "length_angstrom": 1.204}
{"bond": "C2-C3", "length_angstrom": 1.461}
{"bond": "C3-C4", "length_angstrom": 1.501}
{"bond": "C4:C5", "length_angstrom": 1.425}
{"bond": "C5:N6", "length_angstrom": 1.318}
{"bond": "N6:S7", "length_angstrom": 1.643}
{"bond": "S7:C8", "length_angstrom": 1.707}
{"bond": "C8-C9", "length_angstrom": 1.495}
{"bond": "C5-S10", "length_angstrom": 1.757}
{"bond": "S10-C11", "length_angstrom": 1.829}
{"bond": "C11-Cl12", "length_angstrom": 1.792}
{"bond": "C11-C13", "length_angstrom": 1.532}
{"bond": "C13-S14", "length_angstrom": 1.813}
{"bond": "C13-C15", "length_angstrom": 1.548}
{"bond": "C15-F16", "length_angstrom": 1.383}
{"bond": "C15-C17", "length_angstrom": 1.467}
{"bond": "C17#C18", "length_angstrom": 1.204}
{"bond": "C15-C3", "length_angstrom": 1.548}
{"bond": "C8:C4", "length_angstrom": 1.375}

{"angle": "C1-C2-C3", "value_degrees": 178.0}
{"angle": "C2-C3-C4", "value_degrees": 114.6}
{"angle": "C2-C3-C15", "value_degrees": 110.9}
{"angle": "C4-C3-C15", "value_degrees": 109.9}
{"angle": "C3-C4-C5", "value_degrees": 120.3}
{"angle": "C3-C4-C8", "value_degrees": 129.7}
{"angle": "C5-C4-C8", "value_degrees": 110.0}
{"angle": "C4-C5-N6", "value_degrees": 117.4}
{"angle": "C4-C5-S10", "value_degrees": 124.8}
{"angle": "N6-C5-S10", "value_degrees": 117.7}
{"angle": "C5-N6-S7", "value_degrees": 108.0}
{"angle": "N6-S7-C8", "value_degrees": 96.7}
{"angle": "S7-C8-C9", "value_degrees": 120.8}
{"angle": "S7-C8-C4", "value_degrees": 107.9}